Bonds broken and formed (calculated, isolated molecules, 298.15 K, bond dissociation enthalpies in kcal/mol, from a machine-learned potential, ±0.6 kcal/mol)

CS(=O)(=O)C1CC1C=COC(F)(F)F + O -> CS(=O)(=O)C1CC1C=CO + OC(F)(F)F: ΔH -3.7 kcal/mol
  broken: C-O in CS(=O)(=O)C1CC1C=COC(F)(F)F 109.4, O-H in O 118.6
  formed: C-O in CS(=O)(=O)C1CC1C=CO 112.2, O-H in OC(F)(F)F 119.5